Relaxed molecules: calculated positions (Å); atoms in the order of the SMILES, hydrogens last

COCC/C(=N/O)c1cccs1

Bonds of each atom but hydrogen, with their lengths:
C1: O2 1.409, H13 1.093, H14 1.094, H15 1.086
O2: C1 1.409, C3 1.409
C3: O2 1.409, C4 1.518, H16 1.097, H17 1.096
C4: C3 1.518, C5 1.505, H18 1.092, H19 1.088
C5: C4 1.505, N6 1.287, C8 1.462
N6: C5 1.287, O7 1.399
O7: N6 1.399, H20 0.959
C8: C5 1.462, C9 1.379, S12 1.733
C9: C8 1.379, C10 1.415, H21 1.074
C10: C9 1.415, C11 1.368, H22 1.078
C11: C10 1.368, S12 1.703, H23 1.077
S12: C8 1.733, C11 1.703

Double bond: C5=N6
Aromatic bonds: C8:C9, C8:S12, C9:C10, C10:C11, C11:S12

Angles: C1–O2–C3 111°, O2–C3–C4 108°, C3–C4–C5 112°, C4–C5–N6 114°, C4–C5–C8 119°, N6–C5–C8 127°, C5–N6–O7 113°, C5–C8–C9 131°, C5–C8–S12 119°, C9–C8–S12 110°, C8–C9–C10 113°, C9–C10–C11 113°, C10–C11–S12 112°, C8–S12–C11 92°

Positions:
C1 -0.497 3.734 1.088
O2 0.541 2.853 0.727
C3 0.138 1.508 0.846
C4 1.298 0.633 0.408
C5 0.927 -0.826 0.407
N6 1.377 -1.473 1.424
O7 1.003 -2.821 1.436
C8 0.110 -1.356 -0.683
C9 -0.580 -2.543 -0.810
C10 -1.264 -2.657 -2.044
C11 -1.085 -1.565 -2.848
S12 -0.095 -0.393 -2.109
H13 -0.798 3.584 2.128
H14 -1.373 3.595 0.447
H15 -0.121 4.746 0.966
H16 -0.746 1.323 0.224
H17 -0.128 1.278 1.884
H18 1.619 0.948 -0.587
H19 2.134 0.776 1.089
H20 1.463 -3.143 2.213
H21 -0.593 -3.293 -0.042
H22 -1.856 -3.513 -2.326
H23 -1.478 -1.394 -3.836

BrCSSCC1CC1

Bonds of each atom but hydrogen, with their lengths:
Br1: C2 1.957
C2: Br1 1.957, S3 1.784, H9 1.086, H10 1.084
S3: C2 1.784, S4 2.029
S4: S3 2.029, C5 1.823
C5: S4 1.823, C6 1.497, H11 1.088, H12 1.094
C6: C5 1.497, C7 1.506, C8 1.502, H13 1.081
C7: C6 1.506, C8 1.502, H14 1.079, H15 1.078
C8: C6 1.502, C7 1.502, H16 1.080, H17 1.079

Angles: Br1–C2–S3 115°, C2–S3–S4 103°, S3–S4–C5 105°, S4–C5–C6 115°, C5–C6–C7 118°, C5–C6–C8 120°, C7–C6–C8 60°, C6–C7–C8 60°, C6–C8–C7 60°

Positions:
Br1 0.133 2.205 -2.130
C2 1.264 0.741 -2.767
S3 1.697 -0.469 -1.529
S4 0.029 -1.619 -1.417
C5 -0.996 -0.840 -0.127
C6 -0.382 -0.828 1.238
C7 -0.937 0.132 2.257
C8 0.429 0.358 1.675
H9 2.184 1.203 -3.114
H10 0.721 0.279 -3.584
H11 -1.268 0.164 -0.447
H12 -1.898 -1.459 -0.147
H13 -0.065 -1.794 1.606
H14 -1.731 0.789 1.936
H15 -1.011 -0.204 3.279
H16 0.545 1.164 0.965
H17 1.287 0.177 2.303